**Calculated electron affinities of radicals (gas phase, 298.15 K, ±2 kJ/mol)**

radical: anion; electron affinity (kJ/mol)
C=CC=C(C=O)C([O])=O: C=CC=C(C=O)C(=O)[O-]; 382.9
COC[O]: COC[O-]; 213.1
O=C([CH]O)N=CC1CO1: O=C([CH-]O)N=CC1CO1; 187.6
[O]CC(=O)N=CC1CO1: O=C(C[O-])N=CC1CO1; 224.7
[CH2]C(=O)CNC(=O)CF: [CH2-]C(=O)CNC(=O)CF; 232.0
CC(=O)[CH]NC(=O)CF: CC(=O)[CH-]NC(=O)CF; 190.1
CC(=O)C[N]C(=O)CF: CC(=O)C[N-]C(=O)CF; 327.3
CC(=O)CNC(=O)[CH]F: CC(=O)CNC(=O)[CH-]F; 166.8
[O]C(O)C[N+](=O)[O-]: O=[N+]([O-])CC([O-])O; 313.3
O=C[CH]CC(=O)Cl: O=C[CH-]CC(=O)Cl; 230.1
O=CC[CH]C(=O)Cl: O=CC[CH-]C(=O)Cl; 275.1